Geometry and vibrations, computed (isolated molecules, Å, at the energy minimum):

C/N=C(/CC#N)C[Si](C)(C)C, C8H16N2Si:

27
C8H16N2Si
C -0.536 1.649 0.903
C 0.562 -0.007 -1.646
H 0.653 -0.082 3.428
C -1.688 -0.174 -2.262
H -1.668 -2.117 1.697
C -1.833 -1.047 1.561
H -2.591 -0.923 0.786
H -2.327 0.180 -3.064
C 1.945 0.555 -1.924
Si -0.236 -0.177 1.128
H 0.402 2.183 0.746
H -1.688 -1.267 -2.274
H 1.855 1.368 -2.640
N -0.353 0.373 -2.446
H 1.397 -1.402 -0.271
H 1.204 -1.541 2.607
C 0.427 -0.953 -0.496
H -2.120 0.150 -1.312
H -0.257 -1.762 -0.760
H -1.006 2.061 1.798
C 1.015 -0.474 2.476
N 3.129 1.386 0.257
H -1.189 1.858 0.055
H -2.242 -0.654 2.493
H 1.960 0.017 2.244
C 2.618 1.028 -0.716
H 2.566 -0.227 -2.366

Harmonic vibrations (cm^-1): 38, 56, 74, 94, 117, 132, 150, 161, 173, 181, 195, 218, 226, 258, 288, 329, 361, 368, 455, 526, 591, 635, 684, 694, 703, 709, 725, 776, 815, 852, 873, 875, 881, 931, 943, 1042, 1092, 1130, 1152, 1164, 1232, 1280, 1291, 1293, 1300, 1321, 1431, 1456, 1459, 1462, 1463, 1466, 1470, 1474, 1480, 1494, 1518, 1707, 2296, 3012, 3026, 3027, 3030, 3039, 3054, 3077, 3094, 3107, 3109, 3111, 3113, 3121, 3123, 3133, 3135
Zero-point energy: 591 kJ/mol
Entropy at 298.15 K (vibrations below 60 cm^-1 counted as 60): 514.6 J/(mol K)
Rotational constants (GHz): 1.021, 0.894, 0.576

CC(C)[C@@]12CCCCC[C@@]13OCC[C@H]3CCCN2, C16H29NO:

47
C16H29NO
H -1.084 0.072 3.310
N 0.534 1.397 -1.262
H 1.456 -1.590 -2.929
H -1.190 -2.738 -1.995
O 1.108 0.942 1.449
C -1.582 -2.528 0.089
C 0.590 1.336 2.722
H -2.032 0.071 1.085
H 0.983 1.993 -0.580
C -0.713 -2.260 -1.137
H 3.125 -1.090 -2.719
C -1.184 0.741 1.233
H 1.138 0.830 3.518
H 1.958 -1.570 -0.555
C -1.888 2.126 -0.855
C 0.491 0.038 -0.713
H -2.479 -1.910 -0.004
H 0.755 2.409 2.823
C 0.151 0.070 0.815
H 4.010 -0.276 -0.792
H -0.351 3.052 -2.037
H -1.517 1.769 3.135
C 0.283 -1.320 1.477
H -1.557 -0.321 -1.296
H 3.072 0.362 0.564
H -2.421 3.053 -1.077
H -0.552 -3.225 1.846
C -0.580 -0.770 -1.464
C 3.085 0.231 -0.512
H 1.890 0.122 -3.066
C -1.513 2.107 0.617
C -0.901 0.971 2.724
C -0.914 -2.274 1.449
H -0.947 1.565 -2.722
C 1.899 -0.587 -1.023
H -1.672 -1.931 2.156
H -2.353 2.502 1.192
H 0.263 -2.738 -1.031
C -0.663 2.038 -1.781
H -2.596 1.320 -1.056
H -0.677 2.792 0.795
H 3.098 1.215 -0.982
H 1.150 -1.819 1.053
H -0.376 -0.652 -2.527
H 0.541 -1.161 2.524
C 2.091 -0.803 -2.526
H -1.930 -3.562 0.065

Harmonic vibrations (cm^-1): 54, 107, 121, 137, 157, 171, 184, 213, 225, 245, 263, 270, 286, 304, 322, 328, 356, 368, 376, 390, 417, 443, 466, 483, 526, 534, 582, 592, 622, 720, 726, 749, 765, 775, 797, 816, 858, 887, 895, 911, 914, 926, 935, 946, 950, 973, 975, 983, 995, 1018, 1036, 1047, 1066, 1086, 1093, 1098, 1114, 1125, 1136, 1149, 1160, 1164, 1198, 1203, 1206, 1218, 1232, 1243, 1251, 1254, 1258, 1280, 1289, 1312, 1322, 1327, 1331, 1353, 1357, 1368, 1373, 1380, 1381, 1383, 1390, 1393, 1398, 1400, 1401, 1406, 1414, 1486, 1489, 1493, 1495, 1497, 1502, 1504, 1508, 1512, 1515, 1518, 1523, 1529, 1534, 1540, 3019, 3020, 3027, 3031, 3034, 3035, 3036, 3040, 3041, 3056, 3058, 3061, 3062, 3066, 3070, 3072, 3076, 3079, 3082, 3083, 3089, 3100, 3107, 3117, 3119, 3122, 3131, 3165, 3549
Zero-point energy: 1147 kJ/mol
Entropy at 298.15 K (vibrations below 60 cm^-1 counted as 60): 524.9 J/(mol K)
Rotational constants (GHz): 0.509, 0.444, 0.398

CC(C)[C@@]12CCCCC[C@]13OCC[C@@H]3CCCN2, C16H29NO:

47
C16H29NO
H -1.600 0.212 -3.504
H -0.734 2.745 -2.233
H 3.016 1.716 1.192
H 2.506 -2.392 0.857
C 0.561 -1.502 0.953
H -1.845 -2.633 0.449
H -2.363 2.059 -2.261
C -0.976 -1.644 -1.982
N -1.704 -0.608 0.929
H -0.603 0.336 2.755
H -2.966 -2.403 -1.723
H 0.400 3.013 0.318
H -0.410 -2.456 -1.524
C -0.289 -0.220 0.745
C 0.413 -2.045 2.377
H 0.127 -2.259 0.303
H -0.057 1.030 -3.669
H 1.976 3.289 -0.385
C -0.086 0.497 -0.640
H -0.733 1.668 1.650
H -0.632 -2.063 2.680
H -2.256 0.229 0.801
H 1.209 1.698 -1.817
C -1.314 1.831 -2.080
C 1.252 1.289 2.384
C 1.369 2.546 0.136
C -0.176 -0.340 -1.952
C -0.791 0.679 -2.945
H 2.325 3.116 1.966
H 0.842 -0.580 -2.266
C 1.200 1.341 -0.785
H 0.807 -3.060 2.422
O -1.206 1.397 -0.736
H 2.583 -0.650 1.071
C 2.066 2.195 1.442
C -2.357 -1.577 -1.345
C -0.115 0.803 1.901
H 1.047 1.845 3.301
H -2.866 -0.653 -1.632
H -1.075 -1.916 -3.036
C 2.040 -1.449 0.569
H 0.968 -1.447 3.099
H 2.182 -1.336 -0.505
H -3.345 -1.754 0.546
H 1.858 0.440 2.697
H 2.074 0.698 -0.698
C -2.320 -1.687 0.176

Harmonic vibrations (cm^-1): 42, 97, 116, 138, 155, 193, 202, 204, 236, 246, 260, 287, 297, 310, 313, 321, 326, 354, 355, 390, 425, 442, 464, 495, 517, 537, 546, 612, 621, 696, 724, 744, 761, 799, 812, 827, 849, 866, 889, 915, 920, 931, 941, 952, 953, 961, 979, 986, 991, 1028, 1040, 1060, 1069, 1088, 1095, 1109, 1117, 1131, 1141, 1146, 1160, 1171, 1190, 1199, 1217, 1226, 1239, 1249, 1255, 1264, 1273, 1278, 1294, 1317, 1320, 1334, 1335, 1360, 1367, 1372, 1379, 1382, 1386, 1391, 1393, 1397, 1400, 1403, 1411, 1415, 1420, 1484, 1487, 1491, 1494, 1498, 1502, 1506, 1506, 1511, 1515, 1516, 1523, 1530, 1540, 1543, 3014, 3015, 3021, 3024, 3027, 3032, 3036, 3038, 3041, 3047, 3050, 3052, 3058, 3065, 3066, 3067, 3070, 3081, 3088, 3091, 3096, 3102, 3103, 3113, 3115, 3120, 3131, 3137, 3542
Zero-point energy: 1148 kJ/mol
Entropy at 298.15 K (vibrations below 60 cm^-1 counted as 60): 525.1 J/(mol K)
Rotational constants (GHz): 0.574, 0.463, 0.341

C=C[C@@H](O/C=C\c1ccncc1)OC(C)=O, C12H13NO3:

29
C12H13NO3
C 2.145 -0.148 -2.329
C -0.151 1.340 1.489
H -1.368 3.632 2.094
H 0.142 -4.994 -0.010
O 0.654 -0.284 -0.036
O 0.823 -2.580 -0.239
H 2.761 -2.107 -1.865
C 2.203 -1.231 -1.561
C -0.228 -4.395 0.817
H 2.266 -1.380 0.590
C -1.273 1.804 -0.738
H -0.890 0.900 -1.182
C 0.591 -3.152 0.968
H 1.588 0.726 -2.025
C -2.337 4.099 0.242
H 1.163 -0.250 1.974
C 1.542 -1.345 -0.226
H -2.773 5.018 0.612
H 2.656 -0.121 -3.279
H -0.104 1.671 2.517
C -0.983 2.135 0.591
H -1.254 -4.108 0.588
C -1.548 3.320 1.074
H -0.207 -4.956 1.743
C 0.587 0.258 1.213
N -2.612 3.789 -1.028
C -2.077 2.653 -1.485
O 0.991 -2.696 2.007
H -2.308 2.404 -2.514

Harmonic vibrations (cm^-1): 12, 18, 49, 68, 73, 84, 96, 108, 184, 197, 224, 274, 293, 350, 388, 409, 426, 513, 520, 575, 582, 608, 653, 674, 682, 746, 758, 771, 838, 851, 887, 926, 944, 970, 980, 984, 1006, 1008, 1009, 1023, 1042, 1061, 1073, 1094, 1114, 1116, 1178, 1224, 1247, 1260, 1273, 1303, 1316, 1360, 1366, 1406, 1418, 1443, 1454, 1464, 1480, 1487, 1531, 1592, 1645, 1703, 1708, 1806, 3067, 3075, 3144, 3162, 3169, 3171, 3184, 3184, 3188, 3191, 3208, 3241, 3258
Zero-point energy: 605 kJ/mol
Entropy at 298.15 K (vibrations below 60 cm^-1 counted as 60): 532.9 J/(mol K)
Rotational constants (GHz): 0.961, 0.262, 0.235

CC/C=C\C=N/CO, C6H11NO:

19
C6H11NO
H 1.529 -0.537 -2.544
H -1.955 -0.364 2.325
H 1.756 0.520 -1.168
H 0.211 2.202 -2.200
H -0.054 1.124 -3.568
H -1.408 -1.003 0.259
C 0.663 1.413 -2.799
H 1.542 1.821 -3.295
H 1.328 0.390 0.821
H -0.909 -0.775 -2.022
O -1.202 -0.632 4.176
H -0.311 -0.488 4.505
C -0.178 -0.404 -1.311
C -0.472 -0.531 -0.006
C 0.387 -0.081 1.087
C -1.072 -0.810 2.788
H -1.043 -1.878 2.541
N 0.152 -0.185 2.339
C 1.036 0.217 -1.925

Harmonic vibrations (cm^-1): 30, 49, 79, 136, 182, 215, 238, 264, 381, 419, 514, 548, 696, 768, 807, 885, 934, 956, 1009, 1038, 1068, 1088, 1099, 1117, 1187, 1262, 1278, 1300, 1336, 1341, 1397, 1416, 1445, 1460, 1495, 1507, 1515, 1518, 1658, 1696, 2990, 3039, 3041, 3055, 3101, 3121, 3126, 3140, 3145, 3189, 3829
Zero-point energy: 431 kJ/mol
Entropy at 298.15 K (vibrations below 60 cm^-1 counted as 60): 407.6 J/(mol K)
Rotational constants (GHz): 7.921, 0.679, 0.657

CC/C=C\C=N\CO, C6H11NO:

19
C6H11NO
C 2.663 1.497 -0.999
C -1.403 -0.908 1.313
H 0.846 0.527 0.446
C 0.814 0.156 -0.582
H -0.611 -0.264 1.692
C -1.180 -1.258 -0.124
H -1.896 -1.959 -0.542
H -2.941 -0.033 2.571
H -1.369 -1.827 1.903
H -0.199 -1.124 -1.977
C -2.760 -0.236 1.516
H -3.566 -0.872 1.151
O 3.952 1.036 -1.319
H 2.453 2.448 -1.496
N 1.670 0.545 -1.444
H 3.910 0.708 -2.221
C -0.228 -0.792 -0.947
H -2.807 0.707 0.973
H 2.652 1.648 0.084

Harmonic vibrations (cm^-1): 37, 48, 113, 146, 179, 232, 253, 301, 336, 449, 496, 554, 637, 782, 806, 884, 973, 1014, 1030, 1044, 1055, 1091, 1101, 1116, 1193, 1249, 1267, 1297, 1337, 1365, 1378, 1414, 1436, 1454, 1495, 1507, 1515, 1527, 1665, 1707, 3004, 3038, 3041, 3046, 3052, 3099, 3121, 3125, 3143, 3186, 3826
Zero-point energy: 432 kJ/mol
Entropy at 298.15 K (vibrations below 60 cm^-1 counted as 60): 404.0 J/(mol K)
Rotational constants (GHz): 6.191, 0.682, 0.647